# Conformers, computed (gas phase, atoms numbered as in the SMILES, hydrogens last, ±0.4 kJ/mol)

## C=CC[C@@H]1C=C1C1CCC1

conformer  shape                                                  energy above the lowest (kJ/mol)
1          C1-C2-C3-C4 117°; C2-C3-C4-C5 154°; C5-C6-C7-C8 140°   0.0
2          C1-C2-C3-C4 118°; C2-C3-C4-C5 147°; C5-C6-C7-C8 4°     1.5
3          C1-C2-C3-C4 -120°; C2-C3-C4-C5 142°; C5-C6-C7-C8 110°  1.8
4          C1-C2-C3-C4 -118°; C2-C3-C4-C5 141°; C5-C6-C7-C8 102°  2.0
5          C1-C2-C3-C4 119°; C2-C3-C4-C5 -82°; C5-C6-C7-C8 108°   2.7

## C=CC[C@@H]1C=C1CO

conformer  shape                                                                    energy above the lowest (kJ/mol)
1          C1-C2-C3-C4 -118°; C2-C3-C4-C5 146°; C5-C6-C7-O8 0°; C6-C7-O8-H18 53°    0.0
2          C1-C2-C3-C4 -118°; C2-C3-C4-C5 -87°; C5-C6-C7-O8 -2°; C6-C7-O8-H18 52°   0.4
3          C1-C2-C3-C4 119°; C2-C3-C4-C5 -83°; C5-C6-C7-O8 1°; C6-C7-O8-H18 -52°    1.1
4          C1-C2-C3-C4 116°; C2-C3-C4-C5 31°; C5-C6-C7-O8 2°; C6-C7-O8-H18 52°      1.2
5          C1-C2-C3-C4 118°; C2-C3-C4-C5 146°; C5-C6-C7-O8 -125°; C6-C7-O8-H18 61°  1.7

## C=CC[C@@H]1C=C1Cc1ccccc1

conformer  shape                                                                   energy above the lowest (kJ/mol)
1          C1-C2-C3-C4 -119°; C2-C3-C4-C5 149°; C5-C6-C7-C8 122°; C6-C7-C8-C9 79°  0.0
2          C1-C2-C3-C4 -5°; C2-C3-C4-C5 145°; C5-C6-C7-C8 -2°; C6-C7-C8-C9 -92°    1.3
3          C1-C2-C3-C4 120°; C2-C3-C4-C5 -83°; C5-C6-C7-C8 -120°; C6-C7-C8-C9 89°  1.4
4          C1-C2-C3-C4 117°; C2-C3-C4-C5 147°; C5-C6-C7-C8 -1°; C6-C7-C8-C9 -89°   1.8
5          C1-C2-C3-C4 117°; C2-C3-C4-C5 148°; C5-C6-C7-C8 115°; C6-C7-C8-C9 -91°  2.1

## C=CC[C@@H]1C=C1N(C)C

conformer  shape                                                   energy above the lowest (kJ/mol)
1          C1-C2-C3-C4 -122°; C2-C3-C4-C5 154°; C5-C6-N7-C8 -160°  0.0
2          C1-C2-C3-C4 119°; C2-C3-C4-C5 31°; C5-C6-N7-C8 -159°    0.3
3          C1-C2-C3-C4 -117°; C2-C3-C4-C5 -86°; C5-C6-N7-C8 17°    1.3
4          C1-C2-C3-C4 113°; C2-C3-C4-C5 155°; C5-C6-N7-C8 -160°   1.9
5          C1-C2-C3-C4 118°; C2-C3-C4-C5 -83°; C5-C6-N7-C8 -158°   2.1

## C=CC[C@@H]1C=C1NC(C)=O

conformer  shape                                                                 energy above the lowest (kJ/mol)
1          C1-C2-C3-C4 114°; C2-C3-C4-C5 149°; C5-C6-N7-C8 0°; C6-N7-C8-C9 0°    0.0
2          C1-C2-C3-C4 119°; C2-C3-C4-C5 -82°; C5-C6-N7-C8 0°; C6-N7-C8-C9 -1°   0.8
3          C1-C2-C3-C4 -120°; C2-C3-C4-C5 34°; C5-C6-N7-C8 0°; C6-N7-C8-C9 -1°   1.1
4          C1-C2-C3-C4 123°; C2-C3-C4-C5 36°; C5-C6-N7-C8 -179°; C6-N7-C8-C9 0°  1.6
5          C1-C2-C3-C4 117°; C2-C3-C4-C5 -82°; C5-C6-N7-C8 179°; C6-N7-C8-C9 2°  3.3

## C=CC[C@@H]1C=C1[S@](C)=O

conformer  shape                                                 energy above the lowest (kJ/mol)
1          C1-C2-C3-C4 118°; C2-C3-C4-C5 142°; C5-C6-S7-C8 -31°  0.0
2          C1-C2-C3-C4 114°; C2-C3-C4-C5 27°; C5-C6-S7-C8 128°   0.5
3          C1-C2-C3-C4 2°; C2-C3-C4-C5 -85°; C5-C6-S7-C8 -26°    4.3
4          C1-C2-C3-C4 117°; C2-C3-C4-C5 -80°; C5-C6-S7-C8 -24°  4.4